Conformers, computed (gas phase, atoms numbered as in the SMILES, hydrogens last, machine-learned potential, ±0.4 kJ/mol)

COC(=O)c1ccccc1NS(=O)(=O)c1cccc2ccccc12:

| conformer | shape | relative energy (kJ/mol) |
| --- | --- | --- |
| 1 | C1-O2-C3-O4 -1°; O2-C3-C5-C6 17°; C9-C10-N11-S12 -56°; C10-N11-S12-O13 -167°; N11-S12-C15-C16 106°; hydrogen bond N11-H···O4 1.87 Å | 0.0 |
| 2 | C1-O2-C3-O4 0°; O2-C3-C5-C6 9°; C9-C10-N11-S12 -45°; C10-N11-S12-O13 65°; N11-S12-C15-C16 113°; hydrogen bond N11-H···O4 1.84 Å | 0.1 |
| 3 | C1-O2-C3-O4 1°; O2-C3-C5-C6 -160°; C9-C10-N11-S12 -56°; C10-N11-S12-O13 64°; N11-S12-C15-C16 107° | 9.7 |
| 4 | C1-O2-C3-O4 -1°; O2-C3-C5-C6 162°; C9-C10-N11-S12 53°; C10-N11-S12-O13 -65°; N11-S12-C15-C16 -109° | 9.8 |
| 5 | C1-O2-C3-O4 0°; O2-C3-C5-C6 -5°; C9-C10-N11-S12 15°; C10-N11-S12-O13 163°; N11-S12-C15-C16 -1°; hydrogen bond N11-H···O4 1.82 Å | 13.1 |

COC(=O)c1ccccc1OC(F)(F)F:

| conformer | shape | relative energy (kJ/mol) |
| --- | --- | --- |
| 1 | C1-O2-C3-O4 2°; O2-C3-C5-C6 -158°; C9-C10-O11-C12 -91°; C10-O11-C12-F13 -54° | 0.0 |
| 2 | C1-O2-C3-O4 0°; O2-C3-C5-C6 -19°; C9-C10-O11-C12 -80°; C10-O11-C12-F13 -167° | 3.0 |
| 3 | C1-O2-C3-O4 -1°; O2-C3-C5-C6 -34°; C9-C10-O11-C12 -14°; C10-O11-C12-F13 -174° | 7.2 |